## Bond dissociation enthalpies, calculated (isolated molecules, 298.15 K, machine-learned potential, ±3 kJ/mol)

### CN(c1cc2ccccc2cn1)c1[nH]nc2ccccc12

| bond | radicals formed | bond dissociation enthalpy (kJ/mol) |
| --- | --- | --- |
| C-N | [CH3] (methyl radical) + c1ccc2cc([N]c3[nH]nc4ccccc34)ncc2c1 | 225.6 |
| C-N | C[N]c1[nH]nc2ccccc12 + [c]1cc2ccccc2cn1 | 326.9 |
| C-N | C[N]c1cc2ccccc2cn1 + [c]1[nH]nc2ccccc12 | 400.3 |
| C-H | [CH2]N(c1cc2ccccc2cn1)c1[nH]nc2ccccc12 + [H] (hydrogen atom) | 389.2 |
| C-H | CN(c1[c]c2ccccc2cn1)c1[nH]nc2ccccc12 + [H] (hydrogen atom) | 472.4 |
| C-H | CN(c1cc2[c]cccc2cn1)c1[nH]nc2ccccc12 + [H] (hydrogen atom) | 475.1 |
| C-H | CN(c1cc2c[c]ccc2cn1)c1[nH]nc2ccccc12 + [H] (hydrogen atom) | 471.7 |
| C-H | CN(c1cc2cc[c]cc2cn1)c1[nH]nc2ccccc12 + [H] (hydrogen atom) | 474.8 |
| C-H | CN(c1cc2ccc[c]c2cn1)c1[nH]nc2ccccc12 + [H] (hydrogen atom) | 474.7 |
| C-H | CN(c1cc2ccccc2[c]n1)c1[nH]nc2ccccc12 + [H] (hydrogen atom) | 447.7 |
| N-H | CN(C1=c2ccccc2=N[N]1)c1cc2ccccc2cn1 + [H] (hydrogen atom) | 341.0 |
| C-H | CN(c1cc2ccccc2cn1)c1[nH]nc2[c]cccc12 + [H] (hydrogen atom) | 477.1 |
| C-H | CN(c1cc2ccccc2cn1)c1[nH]nc2c[c]ccc12 + [H] (hydrogen atom) | 470.9 |
| C-H | CN(c1cc2ccccc2cn1)c1[nH]nc2cc[c]cc12 + [H] (hydrogen atom) | 472.7 |
| C-H | CN(c1cc2ccccc2cn1)c1[nH]nc2ccc[c]c12 + [H] (hydrogen atom) | 463.5 |

### CN(c1cc2cnccc2cn1)C1OCCO1

| bond | radicals formed | bond dissociation enthalpy (kJ/mol) |
| --- | --- | --- |
| C-N | [CH3] (methyl radical) + c1cc2cnc([N]C3OCCO3)cc2cn1 | 311.6 |
| C-N | C[N]C1OCCO1 + [c]1cc2cnccc2cn1 | 416.4 |
| C-N | C[N]c1cc2cnccc2cn1 + [CH]1OCCO1 | 316.7 |
| C-H | [CH2]N(c1cc2cnccc2cn1)C1OCCO1 + [H] (hydrogen atom) | 393.2 |
| C-H | CN(c1[c]c2cnccc2cn1)C1OCCO1 + [H] (hydrogen atom) | 473.8 |
| C-H | CN(c1cc2[c]nccc2cn1)C1OCCO1 + [H] (hydrogen atom) | 443.2 |
| C-H | CN(c1cc2cn[c]cc2cn1)C1OCCO1 + [H] (hydrogen atom) | 456.8 |
| C-H | CN(c1cc2cnc[c]c2cn1)C1OCCO1 + [H] (hydrogen atom) | 474.8 |
| C-H | CN(c1cc2cnccc2[c]n1)C1OCCO1 + [H] (hydrogen atom) | 443.5 |
| C-H | CN([C]1OCCO1)c1cc2cnccc2cn1 + [H] (hydrogen atom) | 397.5 |
| C-H | CN(c1cc2cnccc2cn1)C1O[CH]CO1 + [H] (hydrogen atom) | 398.4 |

### CN(c1ccc2c[nH]nc2c1)c1ccccn1

| bond | radicals formed | bond dissociation enthalpy (kJ/mol) |
| --- | --- | --- |
| C-N | [CH3] (methyl radical) + c1ccc([N]c2ccc3c[nH]nc3c2)nc1 | 288.2 |
| C-N | C[N]c1ccccn1 + [c]1ccc2c[nH]nc2c1 | 374.8 |
| C-N | C[N]c1ccc2c[nH]nc2c1 + [c]1ccccn1 | 356.2 |
| C-H | [CH2]N(c1ccc2c[nH]nc2c1)c1ccccn1 + [H] (hydrogen atom) | 382.7 |
| C-H | CN(c1[c]cc2c[nH]nc2c1)c1ccccn1 + [H] (hydrogen atom) | 471.6 |
| C-H | CN(c1c[c]c2c[nH]nc2c1)c1ccccn1 + [H] (hydrogen atom) | 470.6 |
| C-H | CN(c1ccc2[c][nH]nc2c1)c1ccccn1 + [H] (hydrogen atom) | 501.8 |
| N-H | CN(c1ccc2c(c1)=N[N]C=2)c1ccccn1 + [H] (hydrogen atom) | 388.2 |
| C-H | CN(c1[c]c2n[nH]cc2cc1)c1ccccn1 + [H] (hydrogen atom) | 481.3 |
| C-H | CN(c1ccc2c[nH]nc2c1)c1[c]cccn1 + [H] (hydrogen atom) | 467.0 |
| C-H | CN(c1ccc2c[nH]nc2c1)c1c[c]ccn1 + [H] (hydrogen atom) | 467.3 |
| C-H | CN(c1ccc2c[nH]nc2c1)c1cc[c]cn1 + [H] (hydrogen atom) | 479.0 |
| C-H | CN(c1ccc2c[nH]nc2c1)c1ccc[c]n1 + [H] (hydrogen atom) | 446.6 |